## Electron affinities of radicals, computed (gas phase, 298.15 K, ±0.02 eV)

radical                              anion                                 electron affinity (eV)
CS(=O)(=O)CNS(=O)(=O)[CH]N           CS(=O)(=O)CNS(=O)(=O)[CH-]N           2.085
CS(=O)(=O)[CH]NS(=O)(=O)Cc1ccccc1    CS(=O)(=O)[CH-]NS(=O)(=O)Cc1ccccc1    2.406
CS(=O)(=O)[CH]NS(=O)(=O)CN           CS(=O)(=O)[CH-]NS(=O)(=O)CN           2.485
CS(=O)(=O)[CH]NS(=O)(=O)CCc1ccccc1   CS(=O)(=O)[CH-]NS(=O)(=O)CCc1ccccc1   2.550
CS(=O)(=O)CNS(=O)(=O)[CH]Cc1ccccc1   CS(=O)(=O)CNS(=O)(=O)[CH-]Cc1ccccc1   2.564
CS(=O)(=O)[CH]NS(=O)(=O)CF           CS(=O)(=O)[CH-]NS(=O)(=O)CF           2.565
CS(=O)(=O)CNS(=O)(=O)[CH]F           CS(=O)(=O)CNS(=O)(=O)[CH-]F           2.607
CS(=O)(=O)[CH]NS(=O)(=O)CCO          CS(=O)(=O)[CH-]NS(=O)(=O)CCO          2.618
CS(=O)(=O)CNS(=O)(=O)[CH]c1ccccc1    CS(=O)(=O)CNS(=O)(=O)[CH-]c1ccccc1    2.714
[CH2]S(=O)(=O)CNS(=O)(=O)Cc1ccccc1   [CH2-]S(=O)(=O)CNS(=O)(=O)Cc1ccccc1   2.837
CS(=O)(=O)CNS(=O)(=O)[CH]CO          CS(=O)(=O)CNS(=O)(=O)[CH-]CO          2.885
[CH2]S(=O)(=O)CNS(=O)(=O)CN          [CH2-]S(=O)(=O)CNS(=O)(=O)CN          2.985
[CH2]S(=O)(=O)CNS(=O)(=O)CCc1ccccc1  [CH2-]S(=O)(=O)CNS(=O)(=O)CCc1ccccc1  3.033
[CH2]S(=O)(=O)CNS(=O)(=O)CF          [CH2-]S(=O)(=O)CNS(=O)(=O)CF          3.093
[CH2]S(=O)(=O)CNS(=O)(=O)CCO         [CH2-]S(=O)(=O)CNS(=O)(=O)CCO         3.097
[CH2]S(=O)(=O)CS(=O)(=O)NCC(F)(F)F   [CH2-]S(=O)(=O)CS(=O)(=O)NCC(F)(F)F   3.117
CS(=O)(=O)C[N]S(=O)(=O)CCc1ccccc1    CS(=O)(=O)C[N-]S(=O)(=O)CCc1ccccc1    3.723
CS(=O)(=O)[CH]S(=O)(=O)NCC(F)(F)F    CS(=O)(=O)[CH-]S(=O)(=O)NCC(F)(F)F    3.823
CS(=O)(=O)C[N]S(=O)(=O)CN            CS(=O)(=O)C[N-]S(=O)(=O)CN            3.897
CS(=O)(=O)C[N]S(=O)(=O)Cc1ccccc1     CS(=O)(=O)C[N-]S(=O)(=O)Cc1ccccc1     3.941
CS(=O)(=O)C[N]S(=O)(=O)CF            CS(=O)(=O)C[N-]S(=O)(=O)CF            4.103
CS(=O)(=O)C[N]S(=O)(=O)CCO           CS(=O)(=O)C[N-]S(=O)(=O)CCO           4.156
CS(=O)(=O)CS(=O)(=O)[N]CC(F)(F)F     CS(=O)(=O)CS(=O)(=O)[N-]CC(F)(F)F     4.168